One bond to hydrogen stretched or pressed: calculated positions (Å) and forces (eV/Å, ±0.009); atoms in the order of the SMILES, hydrogens last

molecule	bond	relaxed length (Å)	length (Å)	force on H, away from its neighbour (eV/Å)	energy above the relaxed shape (eV)
CS(=O)(=O)CC=[N+]=[N-]	C5–H13	1.089	1.307	-3.948	0.526
COC[C@@H]1C(=O)NC(=O)[C@@H]1C(C)(C)C	C12–H24	1.088	1.306	-4.010	0.534
CC[C@@H](C)O	C2–H10	1.093	0.961	6.263	0.360

## CS(=O)(=O)CC=[N+]=[N-]

atom x y z Fx Fy Fz
C1 0.525 0.792 1.392 0.017 -0.013 -0.038
S2 -0.902 0.912 0.354 -0.230 0.022 -0.189
O3 -1.958 0.156 0.960 0.020 0.015 0.028
O4 -1.099 2.291 0.015 0.027 -0.022 0.038
C5 -0.409 0.056 -1.144 -2.694 0.338 -2.065
C6 -0.120 -1.385 -0.927 -0.156 0.075 -0.048
N7 1.110 -1.762 -0.749 0.070 0.007 -0.045
N8 2.197 -2.076 -0.615 -0.049 0.018 -0.001
H9 0.750 -0.252 1.584 0.005 -0.011 0.003
H10 0.250 1.294 2.318 -0.005 0.002 -0.009
H11 1.357 1.306 0.919 0.004 -0.001 0.005
H12 0.441 0.596 -1.560 -0.102 0.030 -0.109
H13 -1.434 0.227 -1.937 3.089 -0.465 2.415
H14 -0.877 -2.127 -0.745 0.006 0.004 0.014

## COC[C@@H]1C(=O)NC(=O)[C@@H]1C(C)(C)C

atom x y z Fx Fy Fz
C1 -3.085 1.052 0.523 -0.033 0.004 0.017
O2 -1.823 0.542 0.888 0.011 -0.050 0.005
C3 -1.644 -0.779 0.432 -0.023 0.046 0.004
C4 -0.267 -1.250 0.876 0.016 -0.002 -0.001
C5 -0.240 -1.076 2.391 -0.042 -0.037 0.056
O6 -0.847 -1.722 3.209 0.041 0.041 -0.048
N7 0.563 0.011 2.658 -0.011 -0.014 0.018
C8 1.142 0.578 1.530 -0.001 -0.025 -0.025
O9 1.718 1.635 1.524 0.040 0.025 0.036
C10 0.961 -0.438 0.407 -0.003 -0.002 0.012
C11 1.103 0.071 -1.039 0.055 0.195 0.172
C12 0.190 1.250 -1.376 0.489 2.549 2.184
C13 2.556 0.516 -1.243 0.001 0.003 0.004
C14 0.834 -1.094 -1.994 -0.040 0.021 -0.050
H15 -3.152 2.062 0.915 0.004 -0.002 -0.001
H16 -3.198 1.079 -0.565 0.000 -0.002 -0.011
H17 -3.890 0.443 0.946 0.013 0.011 -0.009
H18 -1.751 -0.829 -0.656 0.001 -0.005 -0.001
H19 -2.396 -1.439 0.881 0.009 -0.001 -0.003
H20 -0.177 -2.308 0.636 0.002 -0.011 -0.003
H21 0.610 0.444 3.566 -0.002 0.002 -0.005
H22 1.813 -1.115 0.558 -0.006 0.000 -0.001
H23 -0.863 0.980 -1.364 0.013 0.134 0.134
H24 0.369 2.235 -0.537 -0.556 -3.006 -2.596
H25 0.431 1.607 -2.379 0.035 0.138 0.113
H26 3.245 -0.306 -1.041 0.006 -0.013 -0.002
H27 2.807 1.347 -0.590 -0.011 -0.004 -0.003
H28 2.701 0.827 -2.278 0.000 0.000 -0.008
H29 -0.191 -1.457 -1.933 -0.009 -0.006 0.002
H30 1.012 -0.776 -3.022 0.004 -0.005 -0.001
H31 1.503 -1.930 -1.783 -0.001 0.014 0.008

## CC[C@@H](C)O

atom x y z Fx Fy Fz
C1 -1.677 0.693 -0.867 -0.101 -0.042 0.077
C2 -0.448 -0.196 -0.761 -3.769 -1.229 4.394
C3 0.289 -0.029 0.552 -0.102 -0.066 0.147
C4 1.476 -0.966 0.667 -0.022 -0.008 -0.035
O5 0.710 1.332 0.614 -0.001 0.026 -0.028
H6 -2.380 0.478 -0.060 -0.007 0.024 -0.022
H7 -2.196 0.535 -1.812 0.011 0.004 0.003
H8 -1.399 1.742 -0.798 0.009 0.005 0.002
H9 -0.733 -1.245 -0.860 -0.065 -0.029 0.080
H10 0.166 0.000 -1.474 3.991 1.300 -4.649
H11 -0.411 -0.227 1.373 0.021 0.011 0.020
H12 2.003 -0.814 1.609 0.015 0.007 0.014
H13 2.174 -0.785 -0.150 0.013 -0.002 -0.005
H14 1.153 -2.005 0.627 -0.001 0.000 0.002
H15 1.185 1.463 1.436 0.007 -0.002 0.002